Calculated reaction thermochemistry (gas phase, 298.15 K, ±0.8 kcal/mol)

| reaction | type | ΔH (kcal/mol) |
| --- | --- | --- |
| CCc1nccc(OC)n1 + chlorine (ClCl) = CCc1ncc(Cl)c(OC)n1 + hydrogen chloride (Cl) | chlorination of the aromatic ring | -26.3 |
| CCc1nccc(OC)n1 + methane (C) = ethane (CC) + COc1ccnc(C)n1 | exchange of groups with methane | 2.6 |
| CCc1nccc(SC)n1 + nitric acid (O[N+](=O)[O-]) = CCc1nc(SC)cc([N+](=O)[O-])n1 + water (O) | nitration of the aromatic ring with nitric acid | -27.4 |
| CCc1nccc(SC)n1 + hydrogen peroxide (OO) = CCc1nccc(S(C)=O)n1 + water (O) | oxidation of the sulfur atom with hydrogen peroxide | -47.0 |
| CN(C)c1ccnc(C2CC2)n1 + chlorine (ClCl) = CN(C)c1cc(Cl)nc(C2CC2)n1 + hydrogen chloride (Cl) | chlorination of the aromatic ring | -31.9 |
| CN(C)c1ccnc(C2CC2)n1 + nitric acid (O[N+](=O)[O-]) = CN(C)c1cc([N+](=O)[O-])nc(C2CC2)n1 + water (O) | nitration of the aromatic ring with nitric acid | -29.6 |
| CN(C)c1ccnc(Cc2ccccc2)n1 + nitric acid (O[N+](=O)[O-]) = CN(C)c1ccnc(Cc2cccc([N+](=O)[O-])c2)n1 + water (O) | nitration of the aromatic ring with nitric acid | -32.1 |
| CN(C)c1ccnc(Cc2ccccc2)n1 + nitric acid (O[N+](=O)[O-]) = CN(C)c1cc([N+](=O)[O-])nc(Cc2ccccc2)n1 + water (O) | nitration of the aromatic ring with nitric acid | -29.1 |
| CN(C)c1ccnc(F)n1 + chlorine (ClCl) = CN(C)c1nc(F)ncc1Cl + hydrogen chloride (Cl) | chlorination of the aromatic ring | -22.2 |
| CN(C)c1ccnc(F)n1 + nitric acid (O[N+](=O)[O-]) = CN(C)c1nc(F)ncc1[N+](=O)[O-] + water (O) | nitration of the aromatic ring with nitric acid | -22.3 |
| CN(C)c1ccnc(N(C)C)n1 + chlorine (ClCl) = CN(C)c1nccc(N(C)CCl)n1 + hydrogen chloride (Cl) | chlorination of a saturated carbon | -32.6 |
| CN(C)c1ccnc(N(C)C)n1 + nitric acid (O[N+](=O)[O-]) = CN(C)c1cc([N+](=O)[O-])nc(N(C)C)n1 + water (O) | nitration of the aromatic ring with nitric acid | -30.5 |
| CN(C)c1ccnc(N)n1 + chlorine (ClCl) = CN(CCl)c1ccnc(N)n1 + hydrogen chloride (Cl) | chlorination of a saturated carbon | -32.3 |
| CN(C)c1ccnc(N)n1 + nitric acid (O[N+](=O)[O-]) = CN(C)c1cc([N+](=O)[O-])nc(N)n1 + water (O) | nitration of the aromatic ring with nitric acid | -29.6 |
| CN(C)c1ccnc(O)n1 + chlorine (ClCl) = CN(CCl)c1ccnc(O)n1 + hydrogen chloride (Cl) | chlorination of a saturated carbon | -31.6 |
| CN(C)c1ccnc(O)n1 + nitric acid (O[N+](=O)[O-]) = CN(C)c1nc(O)ncc1[N+](=O)[O-] + water (O) | nitration of the aromatic ring with nitric acid | -22.7 |